**Conformers of O=C(O)COc1cccc(S)c1, calculated (isolated molecules, atoms numbered as in the SMILES, hydrogens last, ±0.1 kcal/mol)**

| conformer | shape | energy above the lowest (kcal/mol) |
| --- | --- | --- |
| 1 | O1-C2-O3-H13 -1°; O1-C2-C4-O5 160°; C2-C4-O5-C6 -71°; C4-O5-C6-C7 2°; C9-C10-S11-H19 -178° | 0.00 |
| 2 | O1-C2-O3-H13 -1°; O1-C2-C4-O5 -7°; C2-C4-O5-C6 -75°; C4-O5-C6-C7 0°; C9-C10-S11-H19 177° | 0.01 |
| 3 | O1-C2-O3-H13 -180°; O1-C2-C4-O5 179°; C2-C4-O5-C6 178°; C4-O5-C6-C7 1°; C9-C10-S11-H19 -1° | 0.22 |
| 4 | O1-C2-O3-H13 -180°; O1-C2-C4-O5 180°; C2-C4-O5-C6 179°; C4-O5-C6-C7 -178°; C9-C10-S11-H19 1° | 0.26 |
| 5 | O1-C2-O3-H13 2°; O1-C2-C4-O5 11°; C2-C4-O5-C6 74°; C4-O5-C6-C7 180°; C9-C10-S11-H19 -167° | 0.29 |